**Bond dissociation enthalpies (computed, gas phase, 298.15 K, machine-learned potential, ±0.5 kcal/mol)**

Cc1cc(C(=O)O)ns1:

bond	radicals formed	bond dissociation enthalpy (kcal/mol)
C-C	methyl radical ([CH3]) + O=C(O)c1c[c]sn1	109.3
C-C	Cc1c[c]ns1 + O=[C]O	103.7
C-O	Cc1cc([C]=O)ns1 + hydroxyl radical ([OH])	111.0
C-H	[CH2]c1cc(C(=O)O)ns1 + hydrogen atom ([H])	89.6
C-H	Cc1[c]c(C(=O)O)ns1 + hydrogen atom ([H])	118.4
O-H	Cc1cc(C([O])=O)ns1 + hydrogen atom ([H])	111.8

C1CC(C2CSCS2)C1:

bond	radicals formed	bond dissociation enthalpy (kcal/mol)
C-C	[CH]1CCC1 + [CH]1CSCS1	83.4
C-H	[CH]1CC(C2CSCS2)C1 + hydrogen atom ([H])	100.1
C-H	[CH]1CCC1C1CSCS1 + hydrogen atom ([H])	100.4
C-H	C1C[C](C2CSCS2)C1 + hydrogen atom ([H])	97.6
C-H	C1CC([C]2CSCS2)C1 + hydrogen atom ([H])	91.1
C-H	[CH]1SCSC1C1CCC1 + hydrogen atom ([H])	91.6
C-H	[CH]1SCC(C2CCC2)S1 + hydrogen atom ([H])	86.5

CSCCC(C)S:

bond	radicals formed	bond dissociation enthalpy (kcal/mol)
C-S	methyl radical ([CH3]) + CC(S)CC[S]	73.0
C-S	C[S] + [CH2]CC(C)S	73.2
C-C	[CH2]SC + [CH2]C(C)S	81.1
C-C	[CH2]CSC + C[CH]S	82.8
C-C	CSCC[CH]S + methyl radical ([CH3])	84.5
C-S	C[CH]CCSC + sulfanyl radical ([SH])	74.5
C-H	[CH2]SCCC(C)S + hydrogen atom ([H])	93.0
C-H	CS[CH]CC(C)S + hydrogen atom ([H])	92.3
C-H	CSC[CH]C(C)S + hydrogen atom ([H])	95.9
C-H	CSCC[C](C)S + hydrogen atom ([H])	93.2
C-H	[CH2]C(S)CCSC + hydrogen atom ([H])	100.5
S-H	CSCCC(C)[S] + hydrogen atom ([H])	84.7

NC(=O)CCCO:

bond	radicals formed	bond dissociation enthalpy (kcal/mol)
C-N	amino radical ([NH2]) + O=[C]CCCO	99.8
C-C	N[C]=O + [CH2]CCO	89.5
C-C	[CH2]C(N)=O + [CH2]CO	88.5
C-C	[CH2]CC(N)=O + [CH2]O	88.6
C-O	[CH2]CCC(N)=O + hydroxyl radical ([OH])	96.3
N-H	[NH]C(=O)CCCO + hydrogen atom ([H])	113.6
C-H	NC(=O)[CH]CCO + hydrogen atom ([H])	94.0
C-H	NC(=O)C[CH]CO + hydrogen atom ([H])	98.6
C-H	NC(=O)CC[CH]O + hydrogen atom ([H])	92.2
O-H	NC(=O)CCC[O] + hydrogen atom ([H])	105.4